## Bond lengths and angles (computed, gas phase, atoms numbered as in the SMILES, hydrogens last)

### O=C(O)c1ccc(NC[C@@]23CCCC[C@H]2NCOC3)cc1

| bond | length (Å) |
| --- | --- |
| O1=C2 | 1.208 |
| C2-O3 | 1.354 |
| C2-C4 | 1.471 |
| C4:C5 | 1.399 |
| C5:C6 | 1.380 |
| C6:C7 | 1.406 |
| C7-N8 | 1.379 |
| N8-C9 | 1.452 |
| C9-C10 | 1.534 |
| C10-C11 | 1.530 |
| C11-C12 | 1.527 |
| C12-C13 | 1.528 |
| C13-C14 | 1.528 |
| C14-C15 | 1.518 |
| C15-N16 | 1.457 |
| N16-C17 | 1.451 |
| C17-O18 | 1.406 |
| O18-C19 | 1.417 |
| C7:C20 | 1.403 |
| C20:C21 | 1.386 |
| C21:C4 | 1.392 |
| C15-C10 | 1.541 |
| C19-C10 | 1.529 |
| O3-H22 | 0.965 |
| C5-H23 | 1.080 |
| C6-H24 | 1.083 |
| N8-H25 | 1.006 |
| C9-H26 | 1.088 |
| C9-H27 | 1.092 |
| C11-H28 | 1.091 |
| C11-H29 | 1.095 |
| C12-H30 | 1.091 |
| C12-H31 | 1.092 |
| C13-H32 | 1.090 |
| C13-H33 | 1.094 |
| C14-H34 | 1.091 |
| C14-H35 | 1.093 |
| C15-H36 | 1.107 |
| N16-H37 | 1.013 |
| C17-H38 | 1.104 |
| C17-H39 | 1.087 |
| C19-H40 | 1.090 |
| C19-H41 | 1.099 |
| C20-H42 | 1.079 |
| C21-H43 | 1.081 |

| angle | value (degrees) |
| --- | --- |
| O1-C2-O3 | 121.6 |
| O1-C2-C4 | 125.3 |
| O3-C2-C4 | 113.1 |
| C2-C4-C5 | 122.5 |
| C2-C4-C21 | 118.6 |
| C5-C4-C21 | 119.0 |
| C4-C5-C6 | 120.3 |
| C5-C6-C7 | 121.0 |
| C6-C7-N8 | 119.0 |
| C6-C7-C20 | 118.5 |
| N8-C7-C20 | 122.4 |
| C7-N8-C9 | 121.3 |
| N8-C9-C10 | 111.4 |
| C9-C10-C11 | 111.9 |

### C=CN1CCC(C(=O)O)CC1

| bond | length (Å) |
| --- | --- |
| C1=C2 | 1.340 |
| C2-N3 | 1.389 |
| N3-C4 | 1.458 |
| C4-C5 | 1.518 |
| C5-C6 | 1.520 |
| C6-C7 | 1.505 |
| C7=O8 | 1.203 |
| C7-O9 | 1.352 |
| C6-C10 | 1.531 |
| C10-C11 | 1.520 |
| C11-N3 | 1.449 |
| C1-H12 | 1.078 |
| C1-H13 | 1.079 |
| C2-H14 | 1.084 |
| C4-H15 | 1.089 |
| C4-H16 | 1.101 |
| C5-H17 | 1.090 |
| C5-H18 | 1.090 |
| C6-H19 | 1.095 |
| O9-H20 | 0.965 |
| C10-H21 | 1.089 |
| C10-H22 | 1.092 |
| C11-H23 | 1.102 |
| C11-H24 | 1.089 |

| angle | value (degrees) |
| --- | --- |
| C1-C2-N3 | 127.8 |
| C2-N3-C4 | 114.1 |
| C2-N3-C11 | 116.4 |
| C4-N3-C11 | 113.6 |
| N3-C4-C5 | 111.3 |
| C4-C5-C6 | 109.9 |
| C5-C6-C7 | 111.6 |
| C5-C6-C10 | 109.7 |
| C7-C6-C10 | 110.6 |
| C6-C7-O8 | 126.0 |
| C6-C7-O9 | 111.6 |
| O8-C7-O9 | 122.3 |
| C6-C10-C11 | 110.7 |
| C10-C11-N3 | 111.1 |

### NC(=O)c1ccc(CO)cc1CC(=O)[C@@H]1CCC[C@@H]2CNN[C@@H]21

| bond | length (Å) |
| --- | --- |
| N1-C2 | 1.362 |
| C2=O3 | 1.221 |
| C2-C4 | 1.493 |
| C4:C5 | 1.395 |
| C5:C6 | 1.387 |
| C6:C7 | 1.391 |
| C7-C8 | 1.503 |
| C8-O9 | 1.417 |
| C7:C10 | 1.391 |
| C10:C11 | 1.394 |
| C11-C12 | 1.500 |
| C12-C13 | 1.516 |
| C13=O14 | 1.214 |
| C13-C15 | 1.517 |
| C15-C16 | 1.525 |
| C16-C17 | 1.524 |
| C17-C18 | 1.523 |
| C18-C19 | 1.530 |
| C19-C20 | 1.527 |
| C20-N21 | 1.466 |
| N21-N22 | 1.456 |
| N22-C23 | 1.477 |
| C11:C4 | 1.401 |
| C23-C15 | 1.538 |
| C23-C19 | 1.531 |
| N1-H24 | 1.004 |
| N1-H25 | 1.005 |
| C5-H26 | 1.082 |
| C6-H27 | 1.083 |
| C8-H28 | 1.094 |
| C8-H29 | 1.095 |
| O9-H30 | 0.958 |
| C10-H31 | 1.081 |
| C12-H32 | 1.093 |
| C12-H33 | 1.092 |
| C15-H34 | 1.094 |
| C16-H35 | 1.092 |
| C16-H36 | 1.092 |
| C17-H37 | 1.094 |
| C17-H38 | 1.091 |
| C18-H39 | 1.094 |
| C18-H40 | 1.092 |
| C19-H41 | 1.091 |
| C20-H42 | 1.090 |
| C20-H43 | 1.091 |
| N21-H44 | 1.012 |
| N22-H45 | 1.012 |
| C23-H46 | 1.096 |

| angle | value (degrees) |
| --- | --- |
| N1-C2-O3 | 121.9 |
| N1-C2-C4 | 115.1 |
| O3-C2-C4 | 122.9 |
| C2-C4-C5 | 119.3 |
| C2-C4-C11 | 120.9 |
| C5-C4-C11 | 119.8 |
| C4-C5-C6 | 120.8 |
| C5-C6-C7 | 120.0 |
| C6-C7-C8 | 119.4 |
| C6-C7-C10 | 119.1 |
| C8-C7-C10 | 121.5 |
| C7-C8-O9 | 109.7 |
| C7-C10-C11 | 121.8 |
| C10-C11-C12 | 118.9 |

### NC(=O)c1ccc(CO)cc1CC(=O)[C@@H]1CCC[C@H]2CNN[C@@H]21

| bond | length (Å) |
| --- | --- |
| N1-C2 | 1.359 |
| C2=O3 | 1.223 |
| C2-C4 | 1.495 |
| C4:C5 | 1.399 |
| C5:C6 | 1.385 |
| C6:C7 | 1.395 |
| C7-C8 | 1.505 |
| C8-O9 | 1.420 |
| C7:C10 | 1.389 |
| C10:C11 | 1.395 |
| C11-C12 | 1.501 |
| C12-C13 | 1.524 |
| C13=O14 | 1.211 |
| C13-C15 | 1.520 |
| C15-C16 | 1.540 |
| C16-C17 | 1.531 |
| C17-C18 | 1.547 |
| C18-C19 | 1.521 |
| C19-C20 | 1.520 |
| C20-N21 | 1.470 |
| N21-N22 | 1.464 |
| N22-C23 | 1.476 |
| C11:C4 | 1.398 |
| C23-C15 | 1.545 |
| C23-C19 | 1.518 |
| N1-H24 | 1.004 |
| N1-H25 | 1.007 |
| C5-H26 | 1.082 |
| C6-H27 | 1.081 |
| C8-H28 | 1.089 |
| C8-H29 | 1.093 |
| O9-H30 | 0.960 |
| C10-H31 | 1.084 |
| C12-H32 | 1.086 |
| C12-H33 | 1.094 |
| C15-H34 | 1.091 |
| C16-H35 | 1.092 |
| C16-H36 | 1.091 |
| C17-H37 | 1.089 |
| C17-H38 | 1.092 |
| C18-H39 | 1.092 |
| C18-H40 | 1.090 |
| C19-H41 | 1.094 |
| C20-H42 | 1.089 |
| C20-H43 | 1.093 |
| N21-H44 | 1.017 |
| N22-H45 | 1.011 |
| C23-H46 | 1.097 |

| angle | value (degrees) |
| --- | --- |
| N1-C2-O3 | 122.1 |
| N1-C2-C4 | 114.9 |
| O3-C2-C4 | 123.0 |
| C2-C4-C5 | 118.7 |
| C2-C4-C11 | 121.4 |
| C5-C4-C11 | 120.0 |
| C4-C5-C6 | 120.8 |
| C5-C6-C7 | 119.8 |
| C6-C7-C8 | 120.2 |
| C6-C7-C10 | 119.0 |
| C8-C7-C10 | 120.8 |
| C7-C8-O9 | 112.6 |
| C7-C10-C11 | 122.2 |
| C10-C11-C12 | 119.0 |

### NC(=O)c1ccc(CO)cc1CC(=O)[C@@H]1CCC[C@H]2CNN[C@H]21

| bond | length (Å) |
| --- | --- |
| N1-C2 | 1.356 |
| C2=O3 | 1.221 |
| C2-C4 | 1.506 |
| C4:C5 | 1.397 |
| C5:C6 | 1.387 |
| C6:C7 | 1.391 |
| C7-C8 | 1.508 |
| C8-O9 | 1.415 |
| C7:C10 | 1.387 |
| C10:C11 | 1.394 |
| C11-C12 | 1.514 |
| C12-C13 | 1.522 |
| C13=O14 | 1.217 |
| C13-C15 | 1.514 |
| C15-C16 | 1.533 |
| C16-C17 | 1.546 |
| C17-C18 | 1.527 |
| C18-C19 | 1.525 |
| C19-C20 | 1.531 |
| C20-N21 | 1.470 |
| N21-N22 | 1.446 |
| N22-C23 | 1.473 |
| C11:C4 | 1.404 |
| C23-C15 | 1.522 |
| C23-C19 | 1.560 |
| N1-H24 | 1.005 |
| N1-H25 | 1.009 |
| C5-H26 | 1.080 |
| C6-H27 | 1.083 |
| C8-H28 | 1.091 |
| C8-H29 | 1.095 |
| O9-H30 | 0.974 |
| C10-H31 | 1.082 |
| C12-H32 | 1.086 |
| C12-H33 | 1.091 |
| C15-H34 | 1.089 |
| C16-H35 | 1.091 |
| C16-H36 | 1.091 |
| C17-H37 | 1.091 |
| C17-H38 | 1.089 |
| C18-H39 | 1.093 |
| C18-H40 | 1.091 |
| C19-H41 | 1.091 |
| C20-H42 | 1.089 |
| C20-H43 | 1.096 |
| N21-H44 | 1.013 |
| N22-H45 | 1.020 |
| C23-H46 | 1.089 |

| angle | value (degrees) |
| --- | --- |
| N1-C2-O3 | 121.7 |
| N1-C2-C4 | 118.5 |
| O3-C2-C4 | 119.8 |
| C2-C4-C5 | 114.5 |
| C2-C4-C11 | 126.7 |
| C5-C4-C11 | 118.8 |
| C4-C5-C6 | 121.5 |
| C5-C6-C7 | 119.9 |
| C6-C7-C8 | 122.4 |
| C6-C7-C10 | 118.4 |
| C8-C7-C10 | 119.1 |
| C7-C8-O9 | 112.2 |
| C7-C10-C11 | 122.5 |
| C10-C11-C12 | 116.6 |